A distorted molecule: calculated positions (Å) and forces (eV/Å, ±0.009); atoms in the order of the SMILES, hydrogens last

**C/C(=C\c1ccncc1)[C@H]1CO1**

Energy above the relaxed shape: 8.346 eV

Positions:
C1 0.258 -2.021 -0.431
C2 0.315 -0.646 -1.038
C3 0.331 0.457 -0.440
C4 -0.001 0.776 0.966
C5 0.810 1.577 1.781
C6 0.386 1.789 3.112
N7 -0.305 1.057 3.880
C8 -0.913 0.016 3.245
C9 -0.848 -0.019 1.566
C10 0.365 -0.444 -2.416
C11 -0.574 0.111 -3.562
O12 0.686 0.681 -3.008
H13 -0.786 -2.419 -0.637
H14 0.295 -2.068 0.622
H15 0.722 -2.699 -0.957
H16 0.448 1.398 -1.043
H17 1.245 2.375 1.330
H18 1.007 2.494 3.647
H19 -1.605 -0.325 3.579
H20 -1.538 -0.969 1.289
H21 1.188 -1.154 -2.822
H22 -0.621 -0.435 -4.607
H23 -1.299 0.404 -3.211

Forces:
C1 -5.332 2.856 0.300
C2 -1.020 -3.736 0.820
C3 -0.610 7.661 3.202
C4 3.218 -1.265 -1.741
C5 -3.841 -0.052 1.540
C6 5.204 2.056 -1.973
N7 -3.609 -4.430 0.964
C8 14.057 10.272 -11.753
C9 -4.448 -5.094 7.780
C10 2.666 -5.515 -5.492
C11 14.627 -7.995 -5.339
O12 -1.387 4.197 -2.262
H13 0.539 0.617 0.296
H14 0.850 0.043 0.936
H15 3.577 -3.343 -2.352
H16 -0.085 -1.051 0.395
H17 2.170 1.927 -1.144
H18 -0.190 0.713 0.007
H19 -14.019 -8.076 7.555
H20 1.851 2.773 -0.316
H21 -1.733 -0.192 0.228
H22 0.644 1.482 2.318
H23 -13.131 6.152 6.029